## Vibrations (calculated, gas phase, harmonic)

### O/N=C/C#C[C@@](O)(/C=N/O)c1ncn[nH]1, C7H7N5O3

Frequencies (harmonic, cm-1): 14, 33, 42, 54, 75, 124, 149, 177, 232, 247, 256, 316, 349, 375, 407, 415, 424, 434, 442, 477, 491, 579, 617, 636, 707, 751, 815, 907, 911, 933, 963, 978, 995, 1006, 1042, 1074, 1119, 1184, 1207, 1216, 1268, 1282, 1287, 1309, 1404, 1432, 1441, 1446, 1522, 1582, 1647, 1708, 2302, 3145, 3176, 3277, 3675, 3719, 3836, 3839
Zero-point energy: 404 kJ/mol
Entropy at 298.15 K (vibrations below 60 cm^-1 counted as 60): 514.1 J/(mol K)
Rotational constants (GHz): 0.706, 0.328, 0.251

### O/N=C\C#C[C@@](O)(/C=N\O)c1ncn[nH]1, C7H7N5O3

Frequencies (harmonic, cm-1): 27, 54, 64, 72, 90, 118, 148, 193, 216, 240, 314, 335, 374, 390, 404, 421, 438, 471, 510, 560, 588, 596, 662, 719, 746, 770, 813, 851, 878, 902, 921, 937, 965, 983, 1037, 1095, 1112, 1131, 1204, 1218, 1302, 1306, 1324, 1340, 1378, 1384, 1396, 1449, 1522, 1586, 1655, 1701, 2302, 3203, 3216, 3277, 3560, 3754, 3829, 3837
Zero-point energy: 406 kJ/mol
Entropy at 298.15 K (vibrations below 60 cm^-1 counted as 60): 500.5 J/(mol K)
Rotational constants (GHz): 0.797, 0.506, 0.413

### O/N=C\[C@@](O)(C#C/C=N/O)c1ncn[nH]1, C7H7N5O3

Frequencies (harmonic, cm-1): 14, 37, 38, 69, 83, 118, 142, 170, 222, 271, 281, 321, 350, 404, 420, 431, 458, 464, 478, 512, 525, 610, 620, 648, 703, 760, 832, 875, 905, 916, 923, 934, 979, 1004, 1029, 1067, 1117, 1157, 1208, 1218, 1274, 1282, 1307, 1312, 1370, 1401, 1440, 1445, 1527, 1592, 1647, 1702, 2299, 3145, 3212, 3278, 3674, 3768, 3838, 3846
Zero-point energy: 405 kJ/mol
Entropy at 298.15 K (vibrations below 60 cm^-1 counted as 60): 508.3 J/(mol K)
Rotational constants (GHz): 0.804, 0.343, 0.270